A relaxed molecule, computed positions (Å). Atoms in the order of the SMILES, hydrogens last

atom x y z
C1 -1.914 -0.187 -3.095
C2 -0.810 -0.018 -2.352
C3 0.405 0.655 -2.924
C4 -0.771 -0.479 -0.970
C5 0.306 -0.348 -0.173
N6 0.440 -0.838 1.113
C7 -0.732 -1.396 1.751
C8 1.375 -0.165 1.965
C9 0.873 1.149 2.537
O10 -0.207 1.631 2.341
O11 1.811 1.719 3.321
H12 -1.959 0.152 -4.120
H13 -2.793 -0.670 -2.688
H14 0.233 0.936 -3.960
H15 0.653 1.556 -2.361
H16 1.273 -0.005 -2.888
H17 -1.670 -0.948 -0.593
H18 1.199 0.142 -0.542
H19 -1.107 -2.228 1.157
H20 -0.451 -1.777 2.731
H21 -1.529 -0.657 1.872
H22 1.649 -0.806 2.805
H23 2.296 0.043 1.419
H24 1.429 2.541 3.653

Bonds of each atom but hydrogen, with their lengths:
C1: C2 1.341, H12 1.081, H13 1.082
C2: C1 1.341, C3 1.502, C4 1.457
C3: C2 1.502, H14 1.087, H15 1.091, H16 1.091
C4: C2 1.457, C5 1.346, H17 1.082
C5: C4 1.346, N6 1.383, H18 1.083
N6: C5 1.383, C7 1.446, C8 1.433
C7: N6 1.446, H19 1.089, H20 1.088, H21 1.094
C8: N6 1.433, C9 1.518, H22 1.092, H23 1.091
C9: C8 1.518, O10 1.199, O11 1.349
O10: C9 1.199
O11: C9 1.349, H24 0.965

Double bonds: C1=C2, C4=C5, C9=O10

SMILES: C=C(C)/C=C/N(C)CC(=O)O